# Calculated tautomeric equilibria (gas phase, 298.15 K, from a machine-learned potential, ±0.2 kcal/mol)

| tautomer A | tautomer B | ΔH (A to B) (kcal/mol) | ΔG (A to B) (kcal/mol) | B at equilibrium (%) |
| --- | --- | --- | --- | --- |
| CNC=CO | CNCC=O | -4.6 | -4.6 | >99 |